## Calculated proton affinities (gas phase, 298.15 K, ±0.03 eV)

### COC(=O)CNS(=O)(=O)c1cccc(C(N)=O)c1

{"ion_formed": "COC(=O)CNS(=O)(=O)c1cccc(C(N)=[OH+])c1", "atom": "O", "proton_affinity_ev": 9.393}
{"ion_formed": "COC(=[OH+])CNS(=O)(=O)c1cccc(C(N)=O)c1", "atom": "O", "proton_affinity_ev": 9.014}
{"ion_formed": "COC(=O)CNS(=O)(=[OH+])c1cccc(C(N)=O)c1", "atom": "O", "proton_affinity_ev": 8.908}

### COC(=O)CNS(=O)(=O)c1cccc(C)c1

{"ion_formed": "COC(=[OH+])CNS(=O)(=O)c1cccc(C)c1", "atom": "O", "proton_affinity_ev": 9.071}
{"ion_formed": "COC(=O)CNS(=O)(=[OH+])c1cccc(C)c1", "atom": "O", "proton_affinity_ev": 9.024}

### COC(=O)CNS(=O)(=O)c1cccc(C2CC2)c1

{"ion_formed": "COC(=[OH+])CNS(=O)(=O)c1cccc(C2CC2)c1", "atom": "O", "proton_affinity_ev": 9.162}
{"ion_formed": "COC(=O)CNS(=O)(=[OH+])c1cccc(C2CC2)c1", "atom": "O", "proton_affinity_ev": 9.073}

### COC(=O)CNS(=O)(=O)c1cccc(C=O)c1

{"ion_formed": "COC(=[OH+])CNS(=O)(=O)c1cccc(C=O)c1", "atom": "O", "proton_affinity_ev": 8.938}
{"ion_formed": "COC(=O)CNS(=O)(=[OH+])c1cccc(C=O)c1", "atom": "O", "proton_affinity_ev": 8.793}
{"ion_formed": "COC(=O)CNS(=O)(=O)c1cccc(C=[OH+])c1", "atom": "O", "proton_affinity_ev": 8.515}

### COC(=O)CNS(=O)(=O)c1cccc(CN)c1

{"ion_formed": "COC(=O)CNS(=O)(=O)c1cccc(C[NH3+])c1", "atom": "N", "proton_affinity_ev": 9.791}
{"ion_formed": "COC(=O)CNS(=O)(=[OH+])c1cccc(CN)c1", "atom": "O", "proton_affinity_ev": 9.060}

### COC(=O)CNS(=O)(=O)c1cccc(Cl)c1

{"ion_formed": "COC(=[OH+])CNS(=O)(=O)c1cccc(Cl)c1", "atom": "O", "proton_affinity_ev": 9.007}
{"ion_formed": "COC(=O)CNS(=O)(=[OH+])c1cccc(Cl)c1", "atom": "O", "proton_affinity_ev": 8.941}